**Calculated bonds broken and formed (gas phase, 298.15 K, bond dissociation enthalpies in kJ/mol, ±2 kJ/mol)**

Cc1cocc1C(F)(F)F + OO (hydrogen peroxide) -> Cc1cocc1O + OC(F)(F)F: ΔH -250.6 kJ/mol
  broken: C-C in Cc1cocc1C(F)(F)F 493.1, O-O in OO (hydrogen peroxide) 209.5
  formed: C-O in Cc1cocc1O 473.6, C-O in OC(F)(F)F 479.6

ON=CC1CNCN1 + F (hydrogen fluoride) -> ON=CF + C1CNCN1: ΔH 63.5 kJ/mol
  broken: C-C in ON=CC1CNCN1 379.5, F-H in F (hydrogen fluoride) 570.3
  formed: C-F in ON=CF 499.8, C-H in C1CNCN1 386.5

COC(=O)CCc1cccc(S)c1 + C (methane) -> COC(C)=O (methyl acetate) + CCc1cccc(S)c1: ΔH 14.1 kJ/mol
  broken: C-C in COC(=O)CCc1cccc(S)c1 397.3, C-H in C (methane) 438.0
  formed: C-C in COC(C)=O (methyl acetate) 395.3, C-H in CCc1cccc(S)c1 425.9

CC(=O)C(C=O)NC(=O)c1ccccc1 + BrBr (bromine) -> CC(=O)C(Br)NC(=O)c1ccccc1 + O=CBr: ΔH -38.4 kJ/mol
  broken: C-C in CC(=O)C(C=O)NC(=O)c1ccccc1 267.9, Br-Br in BrBr (bromine) 192.5
  formed: C-Br in CC(=O)C(Br)NC(=O)c1ccccc1 215.7, C-Br in O=CBr 283.1

CC(=O)OCOC(=O)C(O)[N+](=O)[O-] + CCl (chloromethane) -> COCOC(=O)C(O)[N+](=O)[O-] + CC(=O)Cl (acetyl chloride): ΔH 50.2 kJ/mol
  broken: O-C in CC(=O)OCOC(=O)C(O)[N+](=O)[O-] 406.2, C-Cl in CCl (chloromethane) 349.7
  formed: O-C in COCOC(=O)C(O)[N+](=O)[O-] 353.3, C-Cl in CC(=O)Cl (acetyl chloride) 352.4